Bonds broken and formed (computed, isolated molecules, 298.15 K, bond dissociation enthalpies in kcal/mol, machine-learned potential, ±0.5 kcal/mol)

COCS(=O)(=O)NCBr + chloromethane (CCl) -> methane (C) + O=S(=O)(COCCl)NCBr
Broken: H-C in COCS(=O)(=O)NCBr 98.3, C-Cl in chloromethane (CCl) 83.6
Formed: H-C in methane (C) 104.7, C-Cl in O=S(=O)(COCCl)NCBr 84.9
ΔH = 181.9 - 189.6 = -7.7 kcal/mol

COCS(=O)(=O)NCC(F)(F)F + hydrogen sulfide (S) -> FC(F)(F)CS + COCS(N)(=O)=O
Broken: C-N in COCS(=O)(=O)NCC(F)(F)F 89.8, S-H in hydrogen sulfide (S) 90.9
Formed: C-S in FC(F)(F)CS 75.4, N-H in COCS(N)(=O)=O 107.1
ΔH = 180.7 - 182.5 = -1.8 kcal/mol

COCS(=O)(=O)NCC(N)=O + hydrogen ([H][H]) -> formamide (NC=O) + CNS(=O)(=O)COC
Broken: C-C in COCS(=O)(=O)NCC(N)=O 83.4, H-H in hydrogen ([H][H]) 104.1
Formed: C-H in formamide (NC=O) 93.8, C-H in CNS(=O)(=O)COC 95.6
ΔH = 187.5 - 189.4 = -1.9 kcal/mol

COCS(=O)(=O)NCN + ammonia (N) -> COCS(N)(=O)=O + NCN
Broken: S-N in COCS(=O)(=O)NCN 74.1, N-H in ammonia (N) 107.2
Formed: S-N in COCS(N)(=O)=O 76.2, N-H in NCN 99.8
ΔH = 181.3 - 176.0 = 5.3 kcal/mol